**Computed conformers of CCO[C@@]1([C@H](CO)OC)C[C@H](Br)c2c1cnn2C(F)(F)F (gas phase, atoms numbered as in the SMILES, hydrogens last, ±0.004 eV)**

| conformer | shape | relative energy (eV) |
| --- | --- | --- |
| 1 | C1-C2-O3-C4 174°; C2-O3-C4-C5 169°; O3-C4-C5-C6 -56°; C4-C5-C6-O7 78°; C5-C6-O7-H30 -49°; hydrogen bond O7-H···O3 2.00 Å | 0.000 |
| 2 | C1-C2-O3-C4 172°; C2-O3-C4-C5 171°; O3-C4-C5-C6 -169°; C4-C5-C6-O7 -178°; C5-C6-O7-H30 51°; hydrogen bond O7-H···O8 2.21 Å | 0.011 |
| 3 | C1-C2-O3-C4 174°; C2-O3-C4-C5 174°; O3-C4-C5-C6 -41°; C4-C5-C6-O7 -176°; C5-C6-O7-H30 49°; hydrogen bond O7-H···O8 2.17 Å | 0.103 |
| 4 | C1-C2-O3-C4 172°; C2-O3-C4-C5 167°; O3-C4-C5-C6 -65°; C4-C5-C6-O7 157°; C5-C6-O7-H30 -74° | 0.114 |